# Computed bond lengths and angles of CP(C)CSSCC#N (gas phase, atoms numbered as in the SMILES, hydrogens last)

bond: length (Å)
- C1-P2: 1.833
- P2-C3: 1.838
- P2-C4: 1.847
- C4-S5: 1.821
- S5-S6: 2.031
- S6-C7: 1.824
- C7-C8: 1.457
- C8#N9: 1.157
- C1-H10: 1.090
- C1-H11: 1.089
- C1-H12: 1.090
- C3-H13: 1.090
- C3-H14: 1.090
- C3-H15: 1.090
- C4-H16: 1.089
- C4-H17: 1.089
- C7-H18: 1.090
- C7-H19: 1.087

angle: value (degrees)
- C1-P2-C3: 100.5
- C1-P2-C4: 100.7
- C3-P2-C4: 101.3
- P2-C4-S5: 114.6
- C4-S5-S6: 103.6
- S5-S6-C7: 102.2
- S6-C7-C8: 112.2
- C7-C8-N9: 177.8